Distorted molecules: calculated positions (nm) and forces (kJ/mol/nm, ±9); atoms in the order of the SMILES, hydrogens last

# C/C(=C/O)C(F)(F)F

Energy above the relaxed shape: 51.2 kJ/mol

atom	x (nm)	y (nm)	z (nm)	Fx (kJ/mol/nm)	Fy (kJ/mol/nm)	Fz (kJ/mol/nm)
C1	0.0328	0.1574	-0.0051	443	-1053	-481
C2	0.0178	0.0024	-0.0138	-5967	6150	5598
C3	0.0901	-0.0710	-0.0816	4211	-3972	-3904
O4	0.0875	-0.2047	-0.0974	62	-378	-100
C5	-0.1015	-0.0399	0.0757	816	-389	-723
F6	-0.1182	-0.1740	0.0713	-203	-154	147
F7	-0.2183	0.0138	0.0379	403	36	-66
F8	-0.0854	-0.0082	0.2049	167	76	-360
H9	0.0548	0.1921	0.0958	-17	-220	12
H10	0.1164	0.1842	-0.0692	28	200	-1
H11	-0.0556	0.2104	-0.0401	-44	-214	-28
H12	0.1698	-0.0266	-0.1395	78	-93	-75
H13	0.0161	-0.2422	-0.0451	23	12	-19

# C[S@@](=O)COCCl

Energy above the relaxed shape: 85.6 kJ/mol

atom	x (nm)	y (nm)	z (nm)	Fx (kJ/mol/nm)	Fy (kJ/mol/nm)	Fz (kJ/mol/nm)
C1	-0.1660	0.1273	0.0597	-332	-1909	-299
S2	-0.1468	-0.0458	-0.0108	-2287	1529	454
O3	-0.1243	-0.0249	-0.1551	588	-212	-271
C4	0.0028	-0.0800	0.0745	2529	-2553	-6837
O5	0.1056	0.0048	0.0354	1523	1320	125
C6	0.1833	-0.0253	-0.0809	-3339	-2064	-205
Cl7	0.2938	-0.1665	-0.0464	-444	744	-348
H8	-0.1789	0.1148	0.1655	-193	184	482
H9	-0.2465	0.1784	0.0110	-583	-115	-135
H10	-0.0764	0.1755	0.0361	1403	737	-198
H11	0.0315	-0.1869	0.0389	-575	1336	598
H12	-0.0113	-0.0852	0.1705	-659	235	5233
H13	0.2375	0.0591	-0.1127	824	867	280
H14	0.1066	-0.0508	-0.1637	1545	-98	1121

# COCC(O)(O)SC

Energy above the relaxed shape: 557.7 kJ/mol

atom	x (nm)	y (nm)	z (nm)	Fx (kJ/mol/nm)	Fy (kJ/mol/nm)	Fz (kJ/mol/nm)
C1	-0.2004	0.1585	-0.0544	-2189	5817	4336
O2	-0.0574	0.1726	-0.0158	-3059	-167	-662
C3	-0.0024	0.0667	-0.0719	1729	-7502	-2439
C4	-0.0027	-0.0719	0.0063	-1771	1233	6473
O5	0.0384	-0.0241	0.1565	-2173	3632	-2949
O6	-0.1485	-0.1180	0.0308	2385	4598	-6867
S7	0.1150	-0.2108	-0.0151	-3685	-791	-1384
C8	0.2558	-0.1398	0.0434	2973	1041	-8805
H9	-0.2367	0.2783	-0.0067	475	-3360	-711
H10	-0.2706	0.0846	-0.0051	1758	466	-473
H11	-0.2325	0.1892	-0.1503	903	-702	-1644
H12	-0.0524	0.0063	-0.1549	7	2282	-418
H13	0.1026	0.0629	-0.0947	522	1375	-293
H14	-0.0002	0.0842	0.1458	1505	-4359	802
H15	-0.1395	-0.1687	0.1001	708	-4061	5580
H16	0.2695	-0.0439	-0.0307	440	-1915	2591
H17	0.2652	-0.1364	0.1370	222	1443	7092
H18	0.3364	-0.2158	0.0160	-749	967	-230

# CC(C)(C)NC(=O)N[N+](=O)[O-]

Energy above the relaxed shape: 33.0 kJ/mol

atom	x (nm)	y (nm)	z (nm)	Fx (kJ/mol/nm)	Fy (kJ/mol/nm)	Fz (kJ/mol/nm)
C1	-0.0692	-0.1761	-0.1030	-339	652	270
C2	0.0031	-0.0425	-0.0923	1473	-876	248
C3	-0.0537	0.0561	-0.1910	1761	1527	650
C4	0.1561	-0.0660	-0.1172	-594	285	-875
N5	-0.0132	0.0005	0.0470	223	904	-622
C6	0.0343	0.1171	0.0935	757	143	-1119
O7	0.1028	0.2031	0.0372	-856	-1114	321
N8	0.0058	0.1453	0.2266	-96	1384	2649
N9	-0.0626	0.0801	0.3262	-1194	-3211	-1699
O10	-0.1110	-0.0327	0.2958	629	1370	225
O11	-0.0750	0.1297	0.4341	455	1063	444
H12	-0.0295	-0.2457	-0.0310	119	-365	153
H13	-0.1757	-0.1625	-0.0849	-101	-11	128
H14	-0.0601	-0.2149	-0.2024	219	-304	-494
H15	-0.1566	0.0698	-0.1679	-912	267	-159
H16	-0.0371	0.0183	-0.2903	-195	-100	-449
H17	0.0028	0.1552	-0.1809	-917	-1251	-190
H18	0.1967	-0.1399	-0.0479	-110	52	-23
H19	0.1675	-0.1044	-0.2218	77	343	835
H20	0.2107	0.0292	-0.1059	-211	-474	-112
H21	-0.0660	-0.0555	0.1108	-225	-149	349
H22	0.0433	0.2310	0.2662	36	-138	-531

# N#C/C=C/OCCF

Energy above the relaxed shape: 26.3 kJ/mol

atom	x (nm)	y (nm)	z (nm)	Fx (kJ/mol/nm)	Fy (kJ/mol/nm)	Fz (kJ/mol/nm)
N1	-0.2059	-0.1025	-0.3754	21	42	-200
C2	-0.1426	-0.0688	-0.2846	-72	-97	605
C3	-0.0695	-0.0328	-0.1665	1597	1097	-2275
C4	-0.1190	-0.0525	-0.0469	127	-514	2492
O5	-0.0554	-0.0257	0.0716	-2055	-733	-365
C6	0.0673	0.0361	0.0684	1160	477	-2655
C7	0.1190	0.0564	0.2026	-1033	1491	2176
F8	0.1515	-0.0628	0.2593	194	-665	344
H9	0.0282	0.0179	-0.1855	-953	-571	315
H10	-0.2133	-0.1030	-0.0296	92	194	-6
H11	0.1371	-0.0252	0.0086	-29	93	246
H12	0.0592	0.1320	0.0142	64	-52	312
H13	0.0356	0.1045	0.2651	1139	-613	-651
H14	0.2071	0.1217	0.2080	-251	-149	-338

# C=CO[C@@H](/C=C\C(C)C)SC

Energy above the relaxed shape: 34.5 kJ/mol

atom	x (nm)	y (nm)	z (nm)	Fx (kJ/mol/nm)	Fy (kJ/mol/nm)	Fz (kJ/mol/nm)
C1	0.1622	-0.1947	0.1588	-6	9	11
C2	0.2083	-0.2268	0.0379	17	-2	16
O3	0.1752	-0.1721	-0.0820	9	322	69
C4	0.0717	-0.0742	-0.0800	-1077	-876	-24
C5	0.1131	0.0570	-0.0319	5902	-559	-1933
C6	0.0514	0.1526	0.0271	-2282	1710	1418
C7	-0.0936	0.1450	0.0642	-185	301	160
C8	-0.1748	0.2396	-0.0242	-20	-3	16
C9	-0.1120	0.1799	0.2117	-57	-11	-3
S10	0.0086	-0.0562	-0.2477	-20	-36	-26
C11	-0.0520	-0.2243	-0.2721	8	16	-21
H12	0.0922	-0.1147	0.1769	3	0	1
H13	0.1989	-0.2504	0.2436	0	-3	-11
H14	0.2811	-0.3052	0.0235	-3	3	1
H15	-0.0092	-0.1113	-0.0168	-109	-274	-102
H16	0.2277	0.0765	-0.0582	-2301	-430	506
H17	0.1008	0.2461	0.0521	98	-153	-91
H18	-0.1302	0.0435	0.0473	13	-16	-5
H19	-0.1663	0.2116	-0.1291	4	-3	-4
H20	-0.1391	0.3421	-0.0132	2	3	6
H21	-0.2801	0.2376	0.0039	-18	2	-9
H22	-0.0555	0.1125	0.2760	-2	1	2
H23	-0.2172	0.1742	0.2399	14	3	12
H24	-0.0777	0.2817	0.2312	5	-3	-1
H25	-0.0945	-0.2284	-0.3721	6	7	8
H26	-0.1292	-0.2481	-0.1994	-10	0	7
H27	0.0299	-0.2951	-0.2646	11	-11	-5

# C#CC[C@@H](C=C)S/C=C/[SiH3]

Energy above the relaxed shape: 108.7 kJ/mol

atom	x (nm)	y (nm)	z (nm)	Fx (kJ/mol/nm)	Fy (kJ/mol/nm)	Fz (kJ/mol/nm)
C1	0.1736	0.2778	-0.3279	-222	-801	422
C2	0.1875	0.1922	-0.2438	245	-19	256
C3	0.2119	0.0950	-0.1357	3126	1485	-322
C4	0.0926	0.0567	-0.0644	-2987	-3463	-1991
C5	-0.0094	-0.0205	-0.1595	-1043	1312	476
C6	-0.1410	0.0141	-0.1840	3244	814	1816
S7	0.1395	-0.0520	0.0678	1413	-300	299
C8	-0.0071	-0.0794	0.1455	-3884	-24	2041
C9	-0.0315	-0.1339	0.2715	498	-442	-1289
Si10	-0.2082	-0.1714	0.3378	2049	1861	405
H11	0.1421	0.3348	-0.4100	39	525	-389
H12	0.2695	0.0098	-0.1743	-256	80	40
H13	0.2792	0.1436	-0.0574	-453	-401	-1045
H14	0.0431	0.1403	-0.0331	-1217	2148	1264
H15	0.0312	-0.1079	-0.2059	286	-409	-211
H16	-0.1959	-0.0480	-0.2518	-616	226	-33
H17	-0.1720	0.1070	-0.1283	-423	-1166	-1045
H18	-0.1032	-0.0415	0.0936	1717	-571	440
H19	0.0553	-0.1769	0.3269	-608	479	-337
H20	-0.2185	-0.1043	0.4711	-74	-157	-229
H21	-0.3025	-0.1100	0.2492	-607	189	-581
H22	-0.2307	-0.3085	0.3603	-229	-1366	14

# CC/C=C/C=C/C=C\[S@@](C)=O

Energy above the relaxed shape: 475.2 kJ/mol

atom	x (nm)	y (nm)	z (nm)	Fx (kJ/mol/nm)	Fy (kJ/mol/nm)	Fz (kJ/mol/nm)
C1	-0.1060	-0.2461	0.4261	-4864	-1869	-517
C2	-0.1106	-0.1114	0.3793	529	6214	-3094
C3	-0.0047	-0.0868	0.2565	-1852	839	-797
C4	-0.0270	-0.0387	0.1246	-5552	-1949	6011
C5	0.0628	-0.0394	0.0256	3888	1822	-997
C6	0.0440	0.0255	-0.0921	-2210	-2486	1384
C7	0.1387	0.0112	-0.1903	-1221	3094	-3462
C8	0.1252	0.0716	-0.3105	-1100	-657	-3139
S9	-0.0444	0.1230	-0.3862	1970	3700	10374
C10	0.0214	0.3035	-0.3880	-11951	-474	1561
O11	-0.0398	0.0826	-0.5142	53	-3197	-9802
H12	-0.0169	-0.2697	0.4605	4156	-1258	1457
H13	-0.1411	-0.3238	0.3528	533	874	347
H14	-0.1764	-0.2566	0.5089	65	-91	150
H15	-0.2106	-0.0710	0.3360	1285	-1093	782
H16	-0.0850	-0.0255	0.4603	-336	-2157	-1461
H17	0.0964	-0.1061	0.2810	992	-390	340
H18	-0.1409	-0.0230	0.1066	1999	92	-176
H19	0.1680	-0.0554	0.0591	-670	-393	-509
H20	-0.0616	0.0354	-0.1166	193	721	-288
H21	0.2352	-0.0016	-0.1710	3766	-1491	1414
H22	0.1968	0.0635	-0.4037	-1052	197	2083
H23	0.0252	0.3309	-0.2914	695	1346	2822
H24	0.0897	0.2891	-0.4452	8450	-844	-6006
H25	-0.0719	0.3510	-0.4489	2235	-550	1523